# Acidities of C#CC1CCCC(CN)C1 (calculated, isolated molecules, 298.15 K, machine-learned potential, ±2 kJ/mol)

ion formed: atom | deprotonation enthalpy (kJ/mol)
- [C-]#CC1CCCC(CN)C1: C | 1575.1
- C#CC1CCCC(C[NH-])C1: N | 1634.9